Relaxed molecules, calculated positions (Å). Atoms in the order of the SMILES, hydrogens last

atom	x (Å)	y (Å)	z (Å)
C1	2.579	2.388	-3.959
C2	2.040	1.591	-3.232
C3	1.369	0.651	-2.334
C4	0.594	1.359	-1.248
C5	1.294	1.795	-0.010
C6	0.336	0.617	0.046
C7	-0.953	0.827	0.705
C8	-1.678	-0.054	1.410
C9	-1.292	-1.454	1.657
O10	-0.306	-2.025	1.250
O11	-2.216	-2.058	2.428
C12	-1.933	-3.428	2.725
H13	3.055	3.085	-4.601
H14	0.702	0.011	-2.913
H15	2.114	-0.003	-1.875
H16	-0.207	1.996	-1.599
H17	0.981	2.713	0.463
H18	2.347	1.568	0.080
H19	0.770	-0.365	0.137
H20	-1.364	1.828	0.607
H21	-2.617	0.252	1.846
H22	-0.984	-3.513	3.250
H23	-2.749	-3.765	3.354
H24	-1.884	-4.013	1.811

Bonds of each atom but hydrogen, with their lengths:
C1: C2 1.206, H13 1.060
C2: C1 1.206, C3 1.463
C3: C2 1.463, C4 1.510, H14 1.091, H15 1.092
C4: C3 1.510, C5 1.488, C6 1.514, H16 1.082
C5: C4 1.488, C6 1.519, H17 1.079, H18 1.081
C6: C4 1.514, C5 1.519, C7 1.463, H19 1.077
C7: C6 1.463, C8 1.341, H20 1.087
C8: C7 1.341, C9 1.473, H21 1.080
C9: C8 1.473, O10 1.210, O11 1.346
O10: C9 1.210
O11: C9 1.346, C12 1.430
C12: O11 1.430, H22 1.088, H23 1.084, H24 1.086

Double bonds: C7=C8, C9=O10
Triple bond: C1#C2

SMILES: C#CC[C@@H]1C[C@H]1/C=C\C(=O)OC

atom	x (Å)	y (Å)	z (Å)
C1	3.318	0.621	-2.205
C2	2.210	1.027	-2.446
C3	0.863	1.517	-2.726
C4	-0.204	0.962	-1.821
C5	0.002	0.073	-0.848
C6	-1.073	-0.474	-0.003
C7	-2.276	-0.816	-0.492
C8	-0.743	-0.641	1.403
C9	0.344	-0.267	2.138
C10	0.090	-0.689	3.480
C11	-1.126	-1.285	3.459
O12	-1.650	-1.267	2.206
H13	4.298	0.268	-2.001
H14	0.860	2.607	-2.658
H15	0.609	1.283	-3.763
H16	-1.204	1.339	-1.997
H17	1.012	-0.265	-0.648
H18	-2.480	-0.733	-1.550
H19	-3.053	-1.195	0.153
H20	1.206	0.255	1.766
H21	0.725	-0.565	4.339
H22	-1.730	-1.754	4.213

Bonds of each atom but hydrogen, with their lengths:
C1: C2 1.204, H13 1.061
C2: C1 1.204, C3 1.460
C3: C2 1.460, C4 1.505, H14 1.092, H15 1.093
C4: C3 1.505, C5 1.334, H16 1.083
C5: C4 1.334, C6 1.473, H17 1.084
C6: C5 1.473, C7 1.343, C8 1.454
C7: C6 1.343, H18 1.081, H19 1.079
C8: C6 1.454, C9 1.364, O12 1.364
C9: C8 1.364, C10 1.430, H20 1.074
C10: C9 1.430, C11 1.354, H21 1.075
C11: C10 1.354, O12 1.358, H22 1.074
O12: C8 1.364, C11 1.358

Double bonds: C4=C5, C6=C7
Triple bond: C1#C2
Aromatic bonds: C8:C9, C8:O12, C9:C10, C10:C11, C11:O12

SMILES: C#CC/C=C/C(=C)c1ccco1

atom	x (Å)	y (Å)	z (Å)
C1	0.334	-4.054	0.770
C2	-0.066	-2.687	0.466
C3	-0.375	-1.548	0.205
C4	-0.810	-0.219	-0.089
N5	-0.007	0.675	-0.510
C6	-0.557	1.995	-0.761
C7	0.333	3.017	-0.075
O8	1.661	2.929	-0.544
H9	1.276	-4.295	0.281
H10	0.463	-4.185	1.843
H11	-0.421	-4.760	0.429
H12	-1.874	-0.011	0.063
H13	-1.594	2.091	-0.416
H14	-0.520	2.170	-1.837
H15	-0.019	4.023	-0.293
H16	0.290	2.865	1.008
H17	1.884	1.993	-0.541

Bonds of each atom but hydrogen, with their lengths:
C1: C2 1.456, H9 1.088, H10 1.089, H11 1.088
C2: C1 1.456, C3 1.209
C3: C2 1.209, C4 1.429
C4: C3 1.429, N5 1.273, H12 1.095
N5: C4 1.273, C6 1.452
C6: N5 1.452, C7 1.519, H13 1.097, H14 1.091
C7: C6 1.519, O8 1.411, H15 1.088, H16 1.094
O8: C7 1.411, H17 0.962

Double bond: C4=N5
Triple bond: C2#C3

SMILES: CC#C/C=N/CCO

atom	x (Å)	y (Å)	z (Å)
O1	-2.190	-2.094	-1.399
C2	-3.244	-1.999	-0.831
O3	-4.279	-2.832	-1.071
C4	-3.626	-0.958	0.195
C5	-2.455	-0.204	0.752
C6	-2.095	-0.343	2.088
C7	-0.989	0.334	2.594
C8	-0.234	1.154	1.767
C9	-0.585	1.301	0.426
C10	0.217	2.199	-0.482
O11	1.594	2.245	-0.158
C12	2.347	1.141	-0.447
C13	1.849	-0.032	-1.006
C14	2.725	-1.084	-1.268
C15	4.077	-0.979	-0.976
C16	4.561	0.198	-0.410
C17	3.704	1.253	-0.144
C18	-1.691	0.623	-0.070
H19	-3.978	-3.448	-1.751
H20	-4.328	-0.285	-0.303
H21	-4.188	-1.454	0.984
H22	-2.674	-0.990	2.734
H23	-0.715	0.216	3.632
H24	0.636	1.669	2.149
H25	-0.119	3.230	-0.378
H26	0.079	1.903	-1.524
H27	0.799	-0.153	-1.223
H28	2.331	-1.993	-1.699
H29	4.745	-1.804	-1.181
H30	5.612	0.295	-0.175
H31	4.063	2.174	0.292
H32	-1.947	0.716	-1.119

Bonds of each atom but hydrogen, with their lengths:
O1: C2 1.201
C2: O1 1.201, O3 1.350, C4 1.511
O3: C2 1.350, H19 0.966
C4: C2 1.511, C5 1.500, H20 1.093, H21 1.088
C5: C4 1.500, C6 1.391, C18 1.394
C6: C5 1.391, C7 1.392, H22 1.082
C7: C6 1.392, C8 1.388, H23 1.080
C8: C7 1.388, C9 1.394, H24 1.081
C9: C8 1.394, C10 1.508, C18 1.389
C10: C9 1.508, O11 1.415, H25 1.089, H26 1.092
O11: C10 1.415, C12 1.367
C12: O11 1.367, C13 1.392, C17 1.395
C13: C12 1.392, C14 1.394, H27 1.079
C14: C13 1.394, C15 1.387, H28 1.080
C15: C14 1.387, C16 1.393, H29 1.081
C16: C15 1.393, C17 1.385, H30 1.081
C17: C12 1.395, C16 1.385, H31 1.080
C18: C5 1.394, C9 1.389, H32 1.084

Double bond: O1=C2
Aromatic bonds: C5:C6, C5:C18, C6:C7, C7:C8, C8:C9, C9:C18, C12:C13, C12:C17, C13:C14, C14:C15, C15:C16, C16:C17

SMILES: O=C(O)Cc1cccc(COc2ccccc2)c1

atom	x (Å)	y (Å)	z (Å)
C1	0.444	3.360	-1.316
S2	1.506	2.107	-1.963
O3	0.879	1.612	-3.173
O4	2.823	2.660	-2.032
C5	1.457	0.836	-0.798
C6	0.821	-0.340	-1.000
O7	0.153	-0.680	-2.103
C8	0.770	-1.403	0.049
C9	-0.642	-1.574	0.585
C10	-0.861	-2.503	1.798
C11	-1.917	-1.500	2.311
C12	-1.261	-0.426	1.412
H13	-0.561	2.961	-1.226
H14	0.474	4.181	-2.028
H15	0.830	3.681	-0.352
H16	2.006	1.014	0.113
H17	0.252	0.046	-2.753
H18	1.445	-1.140	0.864
H19	1.115	-2.340	-0.395
H20	-1.314	-1.851	-0.228
H21	-1.170	-3.528	1.605
H22	0.020	-2.509	2.441
H23	-1.963	-1.310	3.380
H24	-2.911	-1.758	1.952
H25	-0.486	0.118	1.954
H26	-1.906	0.286	0.903

Bonds of each atom but hydrogen, with their lengths:
C1: S2 1.765, H13 1.085, H14 1.087, H15 1.087
S2: C1 1.765, O3 1.450, O4 1.430, C5 1.725
O3: S2 1.450
O4: S2 1.430
C5: S2 1.725, C6 1.352, H16 1.078
C6: C5 1.352, O7 1.334, C8 1.494
O7: C6 1.334, H17 0.979
C8: C6 1.494, C9 1.520, H18 1.090, H19 1.093
C9: C8 1.520, C10 1.543, C12 1.544, H20 1.091
C10: C9 1.543, C11 1.544, H21 1.088, H22 1.091
C11: C10 1.544, C12 1.547, H23 1.087, H24 1.088
C12: C9 1.544, C11 1.547, H25 1.091, H26 1.087

Double bonds: S2=O3, S2=O4, C5=C6

SMILES: CS(=O)(=O)/C=C(\O)CC1CCC1

atom	x (Å)	y (Å)	z (Å)
C1	-3.994	-0.823	-0.097
S2	-2.818	-1.153	-1.367
O3	-2.906	-2.538	-1.707
O4	-2.973	-0.149	-2.390
C5	-1.204	-0.907	-0.628
C6	-0.662	0.539	-0.646
O7	-0.559	1.031	-1.948
C8	-1.546	1.408	0.173
N9	-2.263	2.043	0.822
C10	0.728	0.511	-0.025
C11	1.841	0.444	-0.860
C12	3.114	0.351	-0.314
C13	3.245	0.326	1.065
N14	4.591	0.225	1.647
O15	4.678	0.211	2.866
O16	5.536	0.159	0.876
C17	2.154	0.395	1.917
C18	0.888	0.491	1.359
H19	-3.844	-1.532	0.713
H20	-4.961	-0.990	-0.568
H21	-3.902	0.206	0.239
H22	-1.228	-1.319	0.381
H23	-0.543	-1.520	-1.242
H24	-1.406	0.863	-2.391
H25	1.708	0.479	-1.930
H26	3.993	0.302	-0.935
H27	2.305	0.383	2.984
H28	0.026	0.568	2.010

Bonds of each atom but hydrogen, with their lengths:
C1: S2 1.762, H19 1.087, H20 1.088, H21 1.086
S2: C1 1.762, O3 1.429, O4 1.442, C5 1.792
O3: S2 1.429
O4: S2 1.442
C5: S2 1.792, C6 1.544, H22 1.090, H23 1.091
C6: C5 1.544, O7 1.396, C8 1.486, C10 1.523
O7: C6 1.396, H24 0.971
C8: C6 1.486, N9 1.157
N9: C8 1.157
C10: C6 1.523, C11 1.393, C18 1.393
C11: C10 1.393, C12 1.388, H25 1.079
C12: C11 1.388, C13 1.385, H26 1.077
C13: C12 1.385, N14 1.470, C17 1.386
N14: C13 1.470, O15 1.222, O16 1.221
O15: N14 1.222
O16: N14 1.221
C17: C13 1.386, C18 1.387, H27 1.078
C18: C10 1.393, C17 1.387, H28 1.083

Double bonds: S2=O3, S2=O4, N14=O15
Triple bond: C8#N9
Aromatic bonds: C10:C11, C10:C18, C11:C12, C12:C13, C13:C17, C17:C18

SMILES: CS(=O)(=O)C[C@@](O)(C#N)c1ccc([N+](=O)[O-])cc1

atom	x (Å)	y (Å)	z (Å)
C1	1.963	-0.713	-3.664
C2	1.512	0.250	-2.591
O3	1.567	1.459	-2.743
N4	1.056	-0.323	-1.452
C5	0.644	0.458	-0.311
C6	-0.359	-0.332	0.517
N7	0.240	-1.643	0.797
C8	-0.813	0.441	1.762
C9	-1.419	1.794	1.397
C10	-1.820	-0.367	2.572
H11	3.052	-0.719	-3.690
H12	1.609	-1.728	-3.496
H13	1.607	-0.354	-4.625
H14	1.089	-1.319	-1.321
H15	0.220	1.387	-0.681
H16	1.506	0.720	0.316
H17	-1.238	-0.518	-0.108
H18	-0.446	-2.275	1.184
H19	0.971	-1.544	1.493
H20	0.074	0.612	2.383
H21	-2.232	1.665	0.679
H22	-1.832	2.277	2.282
H23	-0.689	2.473	0.960
H24	-1.408	-1.312	2.923
H25	-2.706	-0.584	1.970
H26	-2.145	0.194	3.449

Bonds of each atom but hydrogen, with their lengths:
C1: C2 1.511, H11 1.089, H12 1.088, H13 1.086
C2: C1 1.511, O3 1.220, N4 1.354
O3: C2 1.220
N4: C2 1.354, C5 1.443, H14 1.005
C5: N4 1.443, C6 1.522, H15 1.086, H16 1.098
C6: C5 1.522, N7 1.468, C8 1.534, H17 1.094
N7: C6 1.468, H18 1.010, H19 1.014
C8: C6 1.534, C9 1.527, C10 1.524, H20 1.096
C9: C8 1.527, H21 1.092, H22 1.090, H23 1.089
C10: C8 1.524, H24 1.089, H25 1.093, H26 1.091

Double bond: C2=O3

SMILES: CC(=O)NC[C@@H](N)C(C)C

atom	x (Å)	y (Å)	z (Å)
C1	1.827	1.666	-0.291
C2	1.104	0.743	0.337
C3	0.607	-0.514	-0.314
C4	1.395	-1.689	0.241
Cl5	0.895	-3.230	-0.521
N6	-0.811	-0.703	-0.021
C7	-1.659	0.269	-0.642
C8	-2.511	0.949	0.129
O9	-2.611	0.760	1.464
H10	2.073	1.566	-1.340
H11	2.186	2.545	0.223
H12	0.847	0.861	1.384
H13	0.796	-0.452	-1.394
H14	2.453	-1.567	0.040
H15	1.225	-1.796	1.309
H16	-1.077	-1.639	-0.307
H17	-1.596	0.459	-1.706
H18	-3.187	1.696	-0.256
H19	-1.957	0.074	1.666

Bonds of each atom but hydrogen, with their lengths:
C1: C2 1.330, H10 1.082, H11 1.080
C2: C1 1.330, C3 1.500, H12 1.085
C3: C2 1.500, C4 1.520, N6 1.460, H13 1.098
C4: C3 1.520, Cl5 1.790, H14 1.084, H15 1.087
Cl5: C4 1.790
N6: C3 1.460, C7 1.432, H16 1.014
C7: N6 1.432, C8 1.335, H17 1.083
C8: C7 1.335, O9 1.352, H18 1.079
O9: C8 1.352, H19 0.969

Double bonds: C1=C2, C7=C8

SMILES: C=C[C@@H](CCl)N/C=C\O